## Calculated conformers (isolated molecules, atoms numbered as in the SMILES, hydrogens last, ±0.004 eV)

### O[C@H]1CC[C@H]2CCCO[C@H]2N1

conformer,shape,energy above the lowest (eV)
1,H12-O1-C2-C3 -74°,0.000
2,H12-O1-C2-C3 -69°,0.038
3,H12-O1-C2-C3 80°,0.074
4,H12-O1-C2-C3 -170°,0.112
5,H12-O1-C2-C3 -178°,0.192

### O[C@H]1CC[C@@H]2CCCO[C@H]2N1

conformer,shape,energy above the lowest (eV)
1,H12-O1-C2-C3 -70°; O1 on C2 equatorial; C6 on C5 equatorial; O9 on C10 equatorial; C4 on C5 equatorial; N11 on C10 equatorial,0.000
2,H12-O1-C2-C3 -172°; O1 on C2 equatorial; C6 on C5 equatorial; O9 on C10 equatorial; C4 on C5 equatorial; N11 on C10 equatorial,0.038
3,H12-O1-C2-C3 73°; O1 on C2 equatorial; C6 on C5 equatorial; O9 on C10 equatorial; C4 on C5 equatorial; N11 on C10 equatorial,0.136
4,H12-O1-C2-C3 -157°,0.176
5,H12-O1-C2-C3 44°; O1 on C2 equatorial; C6 on C5 equatorial; O9 on C10 equatorial; C4 on C5 equatorial; N11 on C10 equatorial,0.200

### O[C@H]1CC[C@@H]2CCCO[C@@H]2N1

conformer,shape,energy above the lowest (eV)
1,H12-O1-C2-C3 -66°,0.000
2,H12-O1-C2-C3 -83°,0.072
3,H12-O1-C2-C3 69°,0.072
4,H12-O1-C2-C3 82°,0.116
5,H12-O1-C2-C3 167°,0.149

### O[C@H]1CC[C@H]2O[C@@H](Cl)C[C@H]2N1

conformer,shape,energy above the lowest (eV)
1,H12-O1-C2-C3 -65°; O1 on C2 equatorial; O6 on C5 axial; C9 on C10 equatorial,0.000
2,H12-O1-C2-C3 -175°,0.030
3,H12-O1-C2-C3 -81°,0.066
4,H12-O1-C2-C3 73°,0.156
5,H12-O1-C2-C3 77°,0.222

### O[C@H]1CC[C@@H]2O[C@H](Cl)C[C@H]2N1

conformer,shape,energy above the lowest (eV)
1,H12-O1-C2-C3 -68°; O1 on C2 equatorial; O6 on C5 equatorial; C9 on C10 equatorial,0.000
2,H12-O1-C2-C3 -178°; O1 on C2 equatorial; O6 on C5 equatorial; C9 on C10 equatorial,0.033
3,H12-O1-C2-C3 73°; O1 on C2 equatorial; O6 on C5 equatorial; C9 on C10 equatorial,0.119
4,H12-O1-C2-C3 50°; O1 on C2 equatorial; O6 on C5 equatorial; C9 on C10 equatorial,0.180

### O[C@H]1CC[C@H]2OCNC[C@H]12

conformer,shape,energy above the lowest (eV)
1,H11-O1-C2-C3 -61°; C4 on C5 equatorial; C2 on C10 equatorial,0.000
2,H11-O1-C2-C3 67°; C4 on C5 equatorial; C2 on C10 equatorial,0.004
3,H11-O1-C2-C3 65°,0.104
4,H11-O1-C2-C3 173°,0.111
5,H11-O1-C2-C3 173°,0.228